**Conformers, calculated (gas phase, atoms numbered as in the SMILES, hydrogens last, from a machine-learned potential, ±0.4 kJ/mol)**

**CC(C)[C@@]1(C(=O)n2ncnn2)C[C@H](O)N[C@@H](C#N)[C@H]1B(O)O**

{"conformer": "1", "shape": "C1-C2-C4-C5 68°; C2-C4-C5-O6 -104°; C4-C5-N7-N8 -129°; C12-C13-O14-H34 52°; C16-C19-B20-O21 39°; C2 on C4 equatorial; C5 on C4 axial; O14 on C13 axial; C17 on C16 equatorial; B20 on C19 axial; hydrogen bond O14-H···N11 2.11 Å; hydrogen bond O21-H···N15 1.97 Å", "delta_e_kj_per_mol": 0.0}
{"conformer": "2", "shape": "C1-C2-C4-C5 61°; C2-C4-C5-O6 69°; C4-C5-N7-N8 -156°; C12-C13-O14-H34 -174°; C16-C19-B20-O21 49°; C2 on C4 equatorial; C5 on C4 axial; O14 on C13 axial; C17 on C16 equatorial; B20 on C19 axial", "delta_e_kj_per_mol": 37.7}
{"conformer": "3", "shape": "C1-C2-C4-C5 -50°; C2-C4-C5-O6 84°; C4-C5-N7-N8 141°; C12-C13-O14-H34 -50°; C16-C19-B20-O21 98°; hydrogen bond O14-H···O6 2.09 Å", "delta_e_kj_per_mol": 40.9}
{"conformer": "4", "shape": "C1-C2-C4-C5 -49°; C2-C4-C5-O6 84°; C4-C5-N7-N8 -46°; C12-C13-O14-H34 -50°; C16-C19-B20-O21 -79°; hydrogen bond O14-H···O6 2.08 Å", "delta_e_kj_per_mol": 42.8}
{"conformer": "5", "shape": "C1-C2-C4-C5 -64°; C2-C4-C5-O6 68°; C4-C5-N7-N8 39°; C12-C13-O14-H34 174°; C16-C19-B20-O21 69°; C2 on C4 equatorial; C5 on C4 axial; O14 on C13 axial; C17 on C16 equatorial; B20 on C19 axial", "delta_e_kj_per_mol": 47.2}

**CC(C)[C@@]1(C(C)(C)C)CC[C@@H]2[C@@](CO)(CCC[C@@]2(Cl)[C@@H](N)Cl)S1**

{"conformer": "1", "shape": "C1-C2-C4-C5 52°; C2-C4-C5-C6 -75°; C11-C12-C13-O14 -42°; C12-C13-O14-H47 -60°; C17-C18-C20-N21 -176°; C2 on C4 axial; C5 on C4 equatorial; C18 on C11 equatorial; C13 on C12 equatorial; C15 on C12 axial; C10 on C11 axial; C13 on C12 axial; S23 on C12 equatorial; Cl19 on C18 equatorial; C20 on C18 axial; hydrogen bond N21-H···O14 2.26 Å", "delta_e_kj_per_mol": 0.0}
{"conformer": "2", "shape": "C1-C2-C4-C5 -77°; C2-C4-C5-C6 165°; C11-C12-C13-O14 -58°; C12-C13-O14-H47 -56°; C17-C18-C20-N21 -54°", "delta_e_kj_per_mol": 16.2}
{"conformer": "3", "shape": "C1-C2-C4-C5 -157°; C2-C4-C5-C6 -50°; C11-C12-C13-O14 67°; C12-C13-O14-H47 -88°; C17-C18-C20-N21 174°; hydrogen bond O14-H···N21 2.12 Å", "delta_e_kj_per_mol": 19.8}
{"conformer": "4", "shape": "C1-C2-C4-C5 -146°; C2-C4-C5-C6 -169°; C11-C12-C13-O14 -58°; C12-C13-O14-H47 -60°; C17-C18-C20-N21 -54°", "delta_e_kj_per_mol": 23.3}
{"conformer": "5", "shape": "C1-C2-C4-C5 82°; C2-C4-C5-C6 -170°; C11-C12-C13-O14 -176°; C12-C13-O14-H47 52°; C17-C18-C20-N21 61°", "delta_e_kj_per_mol": 23.4}

**CC(C)[C@@]1(C(C)(C)C)CC[C@H]2[C@@](CO)(CCC[C@@]2(Cl)[C@@H](N)Cl)S1**

{"conformer": "1", "shape": "C1-C2-C4-C5 176°; C2-C4-C5-C6 45°; C11-C12-C13-O14 -165°; C12-C13-O14-H47 47°; C17-C18-C20-N21 -176°", "delta_e_kj_per_mol": 0.0}
{"conformer": "2", "shape": "C1-C2-C4-C5 52°; C2-C4-C5-C6 45°; C11-C12-C13-O14 -171°; C12-C13-O14-H47 49°; C17-C18-C20-N21 -167°", "delta_e_kj_per_mol": 21.4}
{"conformer": "3", "shape": "C1-C2-C4-C5 150°; C2-C4-C5-C6 -67°; C11-C12-C13-O14 -168°; C12-C13-O14-H47 45°; C17-C18-C20-N21 -168°", "delta_e_kj_per_mol": 25.9}
{"conformer": "4", "shape": "C1-C2-C4-C5 176°; C2-C4-C5-C6 -76°; C11-C12-C13-O14 -55°; C12-C13-O14-H47 -55°; C17-C18-C20-N21 67°; hydrogen bond N21-H···O14 1.99 Å", "delta_e_kj_per_mol": 27.2}
{"conformer": "5", "shape": "C1-C2-C4-C5 -85°; C2-C4-C5-C6 52°; C11-C12-C13-O14 -51°; C12-C13-O14-H47 58°; C17-C18-C20-N21 175°; hydrogen bond O14-H···N21 2.15 Å", "delta_e_kj_per_mol": 33.6}

**CC(C)C1(C(C)C)[C@H](C=O)COC[C@@H]1S(N)(=O)=O**

{"conformer": "1", "shape": "C1-C2-C4-C5 175°; C2-C4-C5-C6 -41°; C4-C8-C9-O10 110°; C13-C14-S15-N16 61°; C14-S15-N16-H40 -122°", "delta_e_kj_per_mol": 0.0}
{"conformer": "2", "shape": "C1-C2-C4-C5 -86°; C2-C4-C5-C6 173°; C4-C8-C9-O10 -75°; C13-C14-S15-N16 68°; C14-S15-N16-H40 114°; C2 on C4 equatorial; C5 on C4 axial; C9 on C8 equatorial; S15 on C14 equatorial", "delta_e_kj_per_mol": 3.5}
{"conformer": "3", "shape": "C1-C2-C4-C5 -47°; C2-C4-C5-C6 72°; C4-C8-C9-O10 89°; C13-C14-S15-N16 151°; C14-S15-N16-H40 -121°; C2 on C4 axial; C5 on C4 equatorial; C9 on C8 axial; S15 on C14 axial", "delta_e_kj_per_mol": 5.9}
{"conformer": "4", "shape": "C1-C2-C4-C5 -85°; C2-C4-C5-C6 173°; C4-C8-C9-O10 -101°; C13-C14-S15-N16 -52°; C14-S15-N16-H40 120°; C2 on C4 equatorial; C5 on C4 axial; C9 on C8 equatorial; S15 on C14 equatorial", "delta_e_kj_per_mol": 6.7}
{"conformer": "5", "shape": "C1-C2-C4-C5 99°; C2-C4-C5-C6 -64°; C4-C8-C9-O10 133°; C13-C14-S15-N16 59°; C14-S15-N16-H40 109°", "delta_e_kj_per_mol": 10.6}